# Geometry and vibrations, computed (gas phase, Å, at the energy minimum)

## F[C@@H]1C=C[C@H](C2CC2)C=C1, C9H11F

21
F[C@@H]1C=C[C@H](C2CC2)C=C1
C -1.132 0.854 -0.131
H 1.084 -2.738 1.921
H 2.166 -0.196 -0.360
F -0.560 0.856 -3.522
H -1.312 -2.165 2.447
C -0.623 -1.353 2.277
H -0.422 -1.851 0.134
C 1.232 0.274 -0.645
H -1.982 0.823 0.540
H 1.920 0.774 -2.569
C -0.148 1.471 -2.324
C 0.142 0.257 0.381
C -0.089 -1.152 0.890
C 1.103 0.806 -1.860
C -1.267 1.390 -1.343
H 0.475 0.846 1.247
H -2.217 1.795 -1.667
H 0.049 2.510 -2.599
H -0.805 -0.469 2.873
C 0.809 -1.695 1.962
H 1.574 -1.037 2.348

Frequencies (harmonic, cm-1): 42, 83, 165, 178, 288, 298, 362, 400, 511, 551, 576, 591, 739, 747, 783, 835, 880, 900, 930, 942, 952, 1000, 1002, 1011, 1039, 1049, 1050, 1077, 1128, 1142, 1165, 1182, 1203, 1217, 1223, 1279, 1346, 1348, 1388, 1408, 1431, 1450, 1474, 1516, 1688, 1732, 2978, 3038, 3140, 3145, 3161, 3161, 3162, 3186, 3188, 3228, 3241
Zero-point energy: 111.4 kcal/mol
Entropy at 298.15 K (vibrations below 60 cm^-1 counted as 60): 390.0 J/(mol K)
Rotational constants (GHz): 3.294, 0.758, 0.683

## CSCOCOCc1ccc(C(F)(F)F)cc1, C11H13F3O2S

30
CSCOCOCc1ccc(C(F)(F)F)cc1
H -2.165 -1.112 -3.945
C -2.227 1.344 -1.899
H -2.013 2.385 -2.150
C 1.417 1.369 1.243
C 1.944 -0.627 4.389
H -0.291 -1.528 3.130
H 1.359 -2.219 -3.102
H 2.882 1.325 2.811
H -0.167 2.400 -0.638
C 1.973 0.891 2.419
C 0.247 0.808 0.731
C -0.364 -0.238 1.414
H 0.116 -2.175 -4.365
H -2.952 -0.948 -2.355
F 3.270 -0.803 4.293
C -2.032 -0.777 -2.918
C -0.301 1.315 -0.571
H -3.301 1.183 -1.791
H 0.726 -0.659 -3.655
C 1.352 -0.155 3.097
H -1.267 -0.674 1.017
S -0.764 -1.801 -2.149
F 1.419 -1.786 4.798
F 1.749 0.260 5.377
C 0.185 -0.717 2.600
O -1.677 0.997 -0.667
C 0.473 -1.698 -3.456
H 0.241 0.851 -1.399
O -1.726 0.600 -2.978
H 1.894 2.187 0.719

Frequencies (harmonic, cm-1): 8, 15, 22, 40, 58, 82, 108, 122, 152, 173, 198, 224, 229, 268, 334, 367, 390, 400, 408, 431, 447, 500, 585, 598, 605, 644, 671, 718, 734, 760, 771, 835, 852, 858, 901, 945, 972, 978, 993, 1004, 1031, 1036, 1041, 1090, 1091, 1128, 1163, 1172, 1195, 1201, 1205, 1239, 1274, 1301, 1330, 1335, 1341, 1348, 1360, 1363, 1415, 1438, 1454, 1468, 1478, 1493, 1503, 1517, 1563, 1632, 1672, 3002, 3031, 3040, 3045, 3051, 3092, 3114, 3134, 3150, 3175, 3204, 3210, 3227
Zero-point energy: 144.0 kcal/mol
Entropy at 298.15 K (vibrations below 60 cm^-1 counted as 60): 562.8 J/(mol K)
Rotational constants (GHz): 0.901, 0.165, 0.155

## C#Cc1[nH]ncc1[C@H](C)[C@@H]1CCCN1, C11H15N3

29
C#Cc1[nH]ncc1[C@H](C)[C@@H]1CCCN1
C 0.288 -0.464 1.512
C 0.806 1.963 1.254
C 0.945 -1.681 1.599
H 0.087 -1.130 -1.309
N -0.324 1.751 -1.496
N -0.640 -1.689 3.194
C -1.296 1.476 -2.551
C -0.684 -0.535 2.531
H -1.413 0.206 2.814
H 1.613 1.863 1.977
H -1.044 2.019 -3.460
H -2.317 1.753 -2.254
H -1.513 0.986 0.091
H -0.398 -0.284 -3.406
H -0.087 2.288 1.791
C 0.556 0.639 0.536
N 0.354 -2.368 2.613
H -0.422 2.691 -1.136
C 2.932 -2.642 0.183
H 0.595 -3.284 2.943
C -1.192 -0.039 -2.704
C -0.591 0.747 -0.466
H 3.739 -3.020 -0.395
C 2.018 -2.207 0.840
H 1.449 0.375 -0.038
H 1.084 2.741 0.543
C -0.824 -0.532 -1.288
H -1.605 -1.144 -0.843
H -2.116 -0.477 -3.075

Frequencies (harmonic, cm-1): 22, 50, 64, 82, 110, 157, 199, 206, 232, 261, 316, 329, 413, 427, 484, 518, 544, 580, 604, 608, 643, 685, 690, 727, 734, 786, 870, 878, 901, 924, 939, 951, 986, 999, 1041, 1062, 1086, 1113, 1140, 1149, 1154, 1175, 1225, 1238, 1246, 1260, 1285, 1292, 1311, 1322, 1341, 1353, 1379, 1388, 1396, 1410, 1446, 1446, 1492, 1499, 1510, 1511, 1517, 1527, 1607, 2172, 2916, 2960, 3031, 3044, 3060, 3074, 3094, 3106, 3107, 3121, 3127, 3247, 3461, 3537, 3680
Zero-point energy: 155.2 kcal/mol
Entropy at 298.15 K (vibrations below 60 cm^-1 counted as 60): 482.9 J/(mol K)
Rotational constants (GHz): 1.059, 0.461, 0.411

## CO[C@H]1CC[C@]2(O)[C@H]1C[C@@H]2NO, C8H15NO3

27
CO[C@H]1CC[C@]2(O)[C@H]1C[C@@H]2NO
C -0.864 0.630 -3.281
H 0.071 0.067 -3.357
C 0.469 -1.303 -0.571
H -0.655 0.521 2.372
C 0.889 0.336 0.813
H 0.976 -2.296 3.576
H -0.140 2.016 1.596
H -0.463 2.036 -1.170
C -1.455 0.851 0.342
C 0.995 -1.211 0.873
H -2.236 1.602 0.438
N 0.252 -1.969 1.852
H 1.460 0.549 -1.326
O -1.471 0.459 -2.020
H 2.045 -1.490 0.948
H -0.571 -1.621 -0.631
C 0.621 0.233 -0.711
O 0.672 -1.492 3.150
H -1.562 0.261 -4.026
H -0.653 1.686 -3.476
H 1.058 -1.915 -1.247
C -0.688 0.979 -0.970
O 2.072 1.024 1.152
H 2.217 0.896 2.094
H -1.941 -0.126 0.357
C -0.373 0.965 1.417
H -0.723 -1.685 1.807

Frequencies (harmonic, cm-1): 53, 77, 123, 142, 168, 192, 247, 264, 287, 296, 334, 361, 379, 431, 461, 515, 534, 589, 618, 644, 743, 819, 867, 898, 921, 946, 965, 993, 1018, 1037, 1041, 1069, 1099, 1111, 1131, 1161, 1181, 1187, 1204, 1214, 1230, 1251, 1254, 1266, 1283, 1315, 1319, 1326, 1345, 1357, 1382, 1389, 1404, 1481, 1486, 1492, 1501, 1505, 1516, 1517, 2976, 2998, 3052, 3055, 3055, 3076, 3086, 3105, 3117, 3118, 3139, 3140, 3467, 3812, 3834
Zero-point energy: 147.2 kcal/mol
Entropy at 298.15 K (vibrations below 60 cm^-1 counted as 60): 447.9 J/(mol K)
Rotational constants (GHz): 1.711, 0.619, 0.598

## CO[C@H]1CC[C@]2(O)[C@@H](NO)C[C@H]12, C8H15NO3

27
CO[C@H]1CC[C@]2(O)[C@@H](NO)C[C@H]12
N 3.130 -0.504 -0.192
C 0.816 0.590 -0.049
C -1.241 -0.175 -1.009
C -0.213 0.955 -1.108
H 2.176 1.953 -0.144
H 1.683 -1.708 1.520
O -2.127 0.584 1.139
C -1.355 -0.421 0.503
C 0.071 -0.271 1.008
C -3.512 0.420 0.945
H 4.263 0.125 -1.591
H -1.779 -1.405 0.736
H 0.096 0.104 2.027
H 0.226 1.056 -2.101
H -4.009 1.195 1.521
O 3.572 0.552 -1.081
O 1.528 1.667 0.508
H 1.553 -1.011 -1.422
H -3.799 0.525 -0.105
H -3.844 -0.561 1.301
C 1.708 -0.644 -0.408
H 0.527 -2.376 0.362
H -2.197 0.064 -1.471
H -0.867 -1.081 -1.491
C 1.012 -1.461 0.699
H 3.253 -0.079 0.724
H -0.671 1.903 -0.824

Frequencies (harmonic, cm-1): 51, 70, 116, 160, 174, 226, 228, 259, 296, 299, 328, 350, 405, 436, 462, 475, 534, 630, 674, 699, 775, 831, 847, 893, 913, 936, 962, 967, 992, 1023, 1056, 1079, 1088, 1096, 1133, 1147, 1163, 1185, 1204, 1215, 1236, 1256, 1260, 1269, 1274, 1302, 1318, 1323, 1344, 1352, 1382, 1397, 1398, 1477, 1482, 1487, 1494, 1507, 1511, 1517, 2994, 2999, 3045, 3053, 3056, 3063, 3078, 3107, 3115, 3118, 3129, 3139, 3462, 3788, 3842
Zero-point energy: 147.2 kcal/mol
Entropy at 298.15 K (vibrations below 60 cm^-1 counted as 60): 446.3 J/(mol K)
Rotational constants (GHz): 2.204, 0.564, 0.539

## CO[C@H]1CC[C@@]2(O)[C@H](NO)C[C@H]12, C8H15NO3

27
CO[C@H]1CC[C@@]2(O)[C@H](NO)C[C@H]12
H 0.980 -0.982 -1.744
H 1.060 0.879 0.691
O -1.399 -0.623 -0.921
C 1.219 -0.058 -1.221
H -0.229 -1.849 0.957
C 0.110 -0.878 1.328
H -0.800 0.421 2.796
H -0.606 0.059 -3.101
H 2.274 0.176 -1.327
H 2.757 -1.986 2.862
C -1.094 -0.025 1.847
H -1.026 2.040 1.066
H 2.666 -1.425 1.178
C 0.190 1.062 -1.583
H -2.179 -0.267 -1.356
H 1.761 -2.869 1.681
O 1.021 -1.068 2.391
C -1.431 1.070 0.778
O -1.598 1.715 -2.891
C -0.682 0.510 -0.413
C 0.604 0.012 0.201
C 2.105 -1.880 2.000
N -0.330 1.021 -2.926
H 0.578 2.056 -1.363
H -1.499 2.376 -3.579
H -1.954 -0.664 2.031
H -2.502 1.178 0.617

Frequencies (harmonic, cm-1): 61, 86, 98, 133, 165, 198, 235, 247, 300, 310, 338, 380, 410, 420, 445, 468, 503, 616, 670, 681, 762, 799, 862, 910, 911, 930, 953, 976, 1013, 1031, 1039, 1074, 1097, 1119, 1148, 1152, 1171, 1187, 1209, 1213, 1217, 1243, 1253, 1261, 1274, 1298, 1315, 1319, 1337, 1362, 1385, 1389, 1427, 1480, 1485, 1488, 1499, 1504, 1512, 1516, 2994, 3021, 3040, 3049, 3061, 3080, 3086, 3092, 3110, 3136, 3138, 3152, 3478, 3806, 3841
Zero-point energy: 147.2 kcal/mol
Entropy at 298.15 K (vibrations below 60 cm^-1 counted as 60): 449.1 J/(mol K)
Rotational constants (GHz): 1.933, 0.606, 0.517